Relaxed molecules: calculated positions (Å); atoms in the order of the SMILES, hydrogens last

| atom | x (Å) | y (Å) | z (Å) |
| --- | --- | --- | --- |
| C1 | -0.59 | 1.29 | -0.55 |
| C2 | 0.34 | 0.62 | 0.41 |
| N3 | -0.16 | -0.41 | 1.35 |
| C4 | 0.76 | -0.80 | 0.27 |
| S5 | 0.20 | -1.73 | -1.14 |
| H6 | -0.03 | 1.77 | -1.35 |
| H7 | -1.29 | 0.58 | -0.99 |
| H8 | -1.16 | 2.06 | -0.04 |
| H9 | 1.07 | 1.27 | 0.88 |
| H10 | -1.10 | -0.66 | 1.06 |
| H11 | 1.75 | -1.08 | 0.62 |
| H12 | 0.23 | -2.92 | -0.53 |

Bonds of each atom but hydrogen, with their lengths:
C1: C2 1.50, H6 1.09, H7 1.09, H8 1.09
C2: C1 1.50, N3 1.48, C4 1.49, H9 1.08
N3: C2 1.48, C4 1.47, H10 1.01
C4: C2 1.49, N3 1.47, S5 1.78, H11 1.09
S5: C4 1.78, H12 1.34

SMILES: C[C@H]1N[C@H]1S


| atom | x (Å) | y (Å) | z (Å) |
| --- | --- | --- | --- |
| C1 | -1.42 | 0.84 | 3.73 |
| C2 | -1.51 | 1.16 | 2.44 |
| C3 | -0.59 | 0.63 | 1.39 |
| C4 | 0.18 | 1.73 | 0.67 |
| C5 | 1.18 | 1.16 | -0.30 |
| C6 | 2.48 | 0.89 | 0.11 |
| C7 | 3.40 | 0.30 | -0.75 |
| C8 | 3.02 | -0.04 | -2.05 |
| C9 | 1.72 | 0.23 | -2.47 |
| C10 | 0.81 | 0.82 | -1.60 |
| O11 | -1.34 | -0.04 | 0.37 |
| C12 | -1.68 | -1.33 | 0.66 |
| C13 | -2.01 | -2.19 | -0.30 |
| C14 | -1.97 | -1.84 | -1.76 |
| O15 | -0.75 | -2.25 | -2.38 |
| H16 | -0.66 | 0.15 | 4.08 |
| H17 | -2.09 | 1.25 | 4.47 |
| H18 | -2.28 | 1.85 | 2.10 |
| H19 | 0.12 | -0.07 | 1.84 |
| H20 | -0.54 | 2.37 | 0.15 |
| H21 | 0.69 | 2.34 | 1.42 |
| H22 | 2.79 | 1.15 | 1.12 |
| H23 | 4.41 | 0.10 | -0.42 |
| H24 | 3.72 | -0.50 | -2.72 |
| H25 | 1.41 | -0.02 | -3.47 |
| H26 | -0.20 | 1.03 | -1.93 |
| H27 | -1.68 | -1.59 | 1.71 |
| H28 | -2.27 | -3.20 | -0.01 |
| H29 | -2.11 | -0.76 | -1.88 |
| H30 | -2.76 | -2.35 | -2.30 |
| H31 | -0.03 | -1.80 | -1.93 |

Bonds of each atom but hydrogen, with their lengths:
C1: C2 1.33, H16 1.08, H17 1.08
C2: C1 1.33, C3 1.49, H18 1.09
C3: C2 1.49, C4 1.52, O11 1.43, H19 1.09
C4: C3 1.52, C5 1.51, H20 1.09, H21 1.09
C5: C4 1.51, C6 1.39, C10 1.39
C6: C5 1.39, C7 1.39, H22 1.09
C7: C6 1.39, C8 1.40, H23 1.08
C8: C7 1.40, C9 1.39, H24 1.07
C9: C8 1.39, C10 1.39, H25 1.08
C10: C5 1.39, C9 1.39, H26 1.08
O11: C3 1.43, C12 1.37
C12: O11 1.37, C13 1.33, H27 1.08
C13: C12 1.33, C14 1.50, H28 1.08
C14: C13 1.50, O15 1.43, H29 1.10, H30 1.08
O15: C14 1.43, H31 0.96

Double bonds: C1=C2, C12=C13
Aromatic bonds: C5:C6, C5:C10, C6:C7, C7:C8, C8:C9, C9:C10

C3 [C@H]: H19, C4, O11 anticlockwise seen from C2
C12=C13 Z: O11 and C14 on the same side

SMILES: C=C[C@H](Cc1ccccc1)O/C=C\CO


| atom | x (Å) | y (Å) | z (Å) |
| --- | --- | --- | --- |
| C1 | -1.04 | -1.75 | -3.54 |
| S2 | -0.65 | -0.61 | -2.21 |
| O3 | -0.20 | 0.65 | -2.86 |
| C4 | 0.78 | -1.50 | -1.64 |
| C5 | 1.26 | -1.39 | -0.40 |
| C6 | 0.77 | -0.53 | 0.68 |
| C7 | 0.83 | -1.00 | 2.00 |
| C8 | 0.37 | -0.22 | 3.05 |
| C9 | -0.15 | 1.05 | 2.80 |
| C10 | -0.20 | 1.54 | 1.50 |
| C11 | -0.74 | 2.90 | 1.19 |
| F12 | -1.09 | 3.57 | 2.35 |
| C13 | 0.27 | 0.75 | 0.45 |
| H14 | -0.19 | -1.79 | -4.22 |
| H15 | -1.26 | -2.73 | -3.12 |
| H16 | -1.91 | -1.35 | -4.05 |
| H17 | 1.26 | -2.15 | -2.37 |
| H18 | 2.11 | -2.02 | -0.14 |
| H19 | 1.25 | -1.98 | 2.20 |
| H20 | 0.42 | -0.59 | 4.06 |
| H21 | -0.51 | 1.66 | 3.61 |
| H22 | -1.63 | 2.83 | 0.57 |
| H23 | 0.00 | 3.50 | 0.67 |
| H24 | 0.27 | 1.15 | -0.56 |

Bonds of each atom but hydrogen, with their lengths:
C1: S2 1.79, H14 1.09, H15 1.09, H16 1.08
S2: C1 1.79, O3 1.49, C4 1.78
O3: S2 1.49
C4: S2 1.78, C5 1.33, H17 1.09
C5: C4 1.33, C6 1.46, H18 1.09
C6: C5 1.46, C7 1.40, C13 1.39
C7: C6 1.40, C8 1.39, H19 1.08
C8: C7 1.39, C9 1.39, H20 1.08
C9: C8 1.39, C10 1.39, H21 1.08
C10: C9 1.39, C11 1.50, C13 1.40
C11: C10 1.50, F12 1.38, H22 1.09, H23 1.09
F12: C11 1.38
C13: C6 1.39, C10 1.40, H24 1.09

Double bonds: S2=O3, C4=C5
Aromatic bonds: C6:C7, C6:C13, C7:C8, C8:C9, C9:C10, C10:C13

C4=C5 Z: S2 and C6 on the same side

SMILES: C[S@](=O)/C=C\c1cccc(CF)c1